Reaction energies, calculated (isolated molecules, 298.15 K, from a machine-learned potential, ±0.03 eV)

reaction	type	reaction enthalpy (eV)	ΔG (eV)
N#Cc1coc(C#N)n1 + ClCl (chlorine) ⇌ N#Cc1nc(C#N)c(Cl)o1 + Cl (hydrogen chloride)	chlorination of the aromatic ring	-1.032	-1.015
CCNCC(C)(C)C + ClCl (chlorine) ⇌ CCNCC(C)(C)CCl + Cl (hydrogen chloride)	chlorination of a saturated carbon	-1.290	-1.255